Molecules relaxed and distorted, calculated positions (Å). Atoms in the order of the SMILES, hydrogens last

C=CCO/C=C/CO

Relaxed:
{"atoms": ["C", "C", "C", "O", "C", "C", "C", "O", "H", "H", "H", "H", "H", "H", "H", "H", "H", "H"],
 "positions": [[1.477, -2.137, -2.36], [0.386, -2.256, -1.611], [-0.074, -1.256, -0.602], [0.816, -0.158, -0.576], [0.518, 0.825, 0.299], [-0.504, 0.885, 1.16], [-0.677, 2.072, 2.051], [-1.886, 2.775, 1.786], [1.745, -2.906, -3.069], [2.119, -1.273, -2.279], [-0.25, -3.128, -1.705], [-0.121, -1.715, 0.391], [-1.082, -0.906, -0.847], [1.25, 1.62, 0.241], [-1.246, 0.103, 1.226], [0.189, 2.735, 1.956], [-0.75, 1.77, 3.094], [-1.912, 2.956, 0.845]]}

1.151 eV higher:
{"atoms": ["C", "C", "C", "O", "C", "C", "C", "O", "H", "H", "H", "H", "H", "H", "H", "H", "H", "H"],
 "positions": [[1.477, -2.137, -2.36], [0.386, -2.256, -1.611], [-0.074, -1.256, -0.602], [0.816, -0.158, -0.576], [0.518, 0.825, 0.299], [-0.504, 0.885, 1.16], [-0.677, 2.072, 2.051], [-1.886, 2.775, 1.786], [1.745, -2.906, -3.069], [2.119, -1.273, -2.279], [-0.25, -3.128, -1.705], [-0.121, -1.715, 0.391], [-1.082, -0.906, -0.847], [1.25, 1.62, 0.241], [-1.246, 0.103, 1.226], [0.189, 2.735, 1.956], [-0.75, 1.77, 3.094], [-1.918, 3.01, 0.562]]}

NC(=O)[C@H]1NC(=O)[C@@H]1C(=O)O

0.209 eV higher:
{"atoms": ["N", "C", "O", "C", "N", "C", "O", "C", "C", "O", "O", "H", "H", "H", "H", "H", "H"],
 "positions": [[-1.108, -2.041, 1.034], [-1.141, -1.534, -0.25], [-1.971, -1.795, -1.118], [0.026, -0.649, -0.545], [-0.037, 0.14, -1.793], [0.157, 1.341, -1.173], [0.4, 2.444, -1.564], [0.079, 0.77, 0.206], [1.195, 1.015, 1.176], [1.54, 0.228, 2.001], [1.708, 2.223, 1.074], [-0.4, -1.733, 1.686], [-1.866, -2.651, 1.325], [0.968, -1.159, -0.403], [-0.075, -0.161, -2.72], [-0.891, 0.976, 0.701], [1.39, 2.672, 0.314]]}

Relaxed:
{"atoms": ["N", "C", "O", "C", "N", "C", "O", "C", "C", "O", "O", "H", "H", "H", "H", "H", "H"],
 "positions": [[-1.12, -2.039, 1.015], [-1.138, -1.532, -0.239], [-1.989, -1.766, -1.071], [0.044, -0.628, -0.519], [-0.008, 0.13, -1.765], [0.164, 1.345, -1.183], [0.384, 2.463, -1.577], [0.062, 0.734, 0.216], [1.183, 1.004, 1.182], [1.539, 0.196, 1.996], [1.737, 2.215, 1.08], [-0.405, -1.78, 1.672], [-1.864, -2.648, 1.303], [0.976, -1.179, -0.385], [-0.053, -0.165, -2.725], [-0.889, 0.972, 0.692], [1.375, 2.682, 0.308]]}

C=C[C@H](O/C=C\c1cccs1)[Si](C)(C)C

Relaxed:
{"atoms": ["C", "C", "C", "O", "C", "C", "C", "C", "C", "C", "S", "Si", "C", "C", "C", "H", "H", "H", "H", "H", "H", "H", "H", "H", "H", "H", "H", "H", "H", "H", "H", "H", "H"],
 "positions": [[1.925, 1.435, -1.95], [0.654, 1.236, -2.297], [-0.421, 0.756, -1.378], [-0.014, 0.775, -0.004], [0.03, 2.001, 0.576], [0.31, 2.147, 1.877], [0.594, 1.091, 2.825], [0.868, 1.268, 4.162], [1.104, 0.055, 4.855], [1.006, -1.034, 4.037], [0.629, -0.592, 2.426], [-0.926, -1.053, -1.719], [0.56, -2.126, -1.399], [-1.477, -1.167, -3.499], [-2.319, -1.471, -0.555], [2.653, 1.76, -2.68], [2.261, 1.28, -0.935], [0.343, 1.397, -3.324], [-1.309, 1.392, -1.494], [-0.167, 2.845, -0.073], [0.325, 3.156, 2.264], [0.898, 2.246, 4.62], [1.334, -0.008, 5.907], [1.137, -2.072, 4.294], [1.382, -1.87, -2.067], [0.318, -3.18, -1.546], [0.905, -1.996, -0.373], [-0.659, -0.936, -4.184], [-1.823, -2.177, -3.727], [-2.299, -0.482, -3.71], [-1.998, -1.338, 0.479], [-3.187, -0.832, -0.725], [-2.636, -2.507, -0.682]]}

0.648 eV higher:
{"atoms": ["C", "C", "C", "O", "C", "C", "C", "C", "C", "C", "S", "Si", "C", "C", "C", "H", "H", "H", "H", "H", "H", "H", "H", "H", "H", "H", "H", "H", "H", "H", "H", "H", "H"],
 "positions": [[1.937, 1.429, -1.968], [0.656, 1.214, -2.307], [-0.42, 0.757, -1.398], [-0.009, 0.825, 0.059], [0.037, 1.959, 0.629], [0.344, 2.173, 1.869], [0.561, 1.126, 2.848], [0.894, 1.273, 4.197], [1.09, 0.04, 4.861], [1.031, -1.028, 4.023], [0.641, -0.611, 2.406], [-0.93, -1.061, -1.731], [0.594, -2.129, -1.38], [-1.477, -1.137, -3.493], [-2.294, -1.449, -0.55], [2.633, 1.757, -2.688], [2.29, 1.312, -0.955], [0.332, 1.421, -3.321], [-1.292, 1.388, -1.468], [-0.169, 2.863, -0.055], [0.32, 3.208, 2.264], [0.896, 2.242, 4.608], [1.339, -0.026, 5.907], [1.119, -2.093, 4.252], [1.355, -1.882, -2.088], [0.333, -3.189, -1.552], [0.91, -1.97, -0.352], [-0.656, -0.939, -4.22], [-1.802, -2.152, -3.691], [-2.283, -0.466, -3.724], [-1.98, -1.328, 0.496], [-3.167, -0.822, -0.708], [-2.629, -2.494, -0.661]]}